Tautomers, computed (isolated molecules, 298.15 K, machine-learned potential, ±0.6 kcal/mol)

{"tautomer_a": "C=C(O)Oc1ccncc1S(C)(=O)=O", "tautomer_b": "CC(=O)Oc1ccncc1S(C)(=O)=O", "delta_h_a_to_b_kcal_per_mol": -22.5, "delta_g_a_to_b_kcal_per_mol": -22.9, "b_at_equilibrium": ">99"}
{"tautomer_a": "C=C(O)Oc1cnccc1-c1ccccc1", "tautomer_b": "CC(=O)Oc1cnccc1-c1ccccc1", "delta_h_a_to_b_kcal_per_mol": -25.1, "delta_g_a_to_b_kcal_per_mol": -25.6, "b_at_equilibrium": ">99"}
{"tautomer_a": "C=C(O)Oc1cnccc1Br", "tautomer_b": "CC(=O)Oc1cnccc1Br", "delta_h_a_to_b_kcal_per_mol": -25.0, "delta_g_a_to_b_kcal_per_mol": -25.4, "b_at_equilibrium": ">99"}